# Bond dissociation enthalpy by substituent (computed, isolated molecules, 298.15 K, from a machine-learned potential, ±2 kJ/mol)

substituent,molecule,product,bond dissociation enthalpy (kJ/mol)
carbamoyl,CC(=O)NCOC(=O)NCC(N)=O,CC(=O)NCO[C]=O + [NH]CC(N)=O,412.0
methoxycarbonyl,COC(=O)CNC(=O)OCNC(C)=O,COC(=O)C[NH] + CC(=O)NCO[C]=O,424.5
ethynyl,C#CCNC(=O)OCNC(C)=O,C#CC[NH] + CC(=O)NCO[C]=O,428.8
H,CNC(=O)OCNC(C)=O,C[NH] + CC(=O)NCO[C]=O,430.9
bromo,CC(=O)NCOC(=O)NCBr,CC(=O)NCO[C]=O + [NH]CBr,432.0
methylthio,CSCNC(=O)OCNC(C)=O,CSC[NH] + CC(=O)NCO[C]=O,432.0
ethyl,CCCNC(=O)OCNC(C)=O,CCC[NH] + CC(=O)NCO[C]=O,432.1
vinyl,C=CCNC(=O)OCNC(C)=O,C=CC[NH] + CC(=O)NCO[C]=O,432.3
aminomethyl,CC(=O)NCOC(=O)NCCN,CC(=O)NCO[C]=O + [NH]CCN,433.6
dimethylamino,CC(=O)NCOC(=O)NCN(C)C,CC(=O)NCO[C]=O + CN(C)C[NH],434.9
methylsulfonyl,CC(=O)NCOC(=O)NCS(C)(=O)=O,CC(=O)NCO[C]=O + CS(=O)(=O)C[NH],434.9
acetoxy,CC(=O)NCOC(=O)NCOC(C)=O,CC(=O)NCO[C]=O + CC(=O)OC[NH],440.4

substituent,molecule,product,bond dissociation enthalpy (kJ/mol)
propynyl,CC#CC=C=CC(=O)O,CC#C[C]=C=CC(=O)O + [H],334.8
cyclopropyl,O=C(O)C=C=CC1CC1,O=C(O)C=C=[C]C1CC1 + [H],355.5
4-pyridyl,O=C(O)C=C=Cc1ccncc1,O=C(O)C=C=[C]c1ccncc1 + [H],358.5
methyl,CC=C=CC(=O)O,C[C]=C=CC(=O)O + [H],358.9
H,C=C=CC(=O)O,[CH]=C=CC(=O)O + [H],374.8
methoxycarbonyl,COC(=O)C=C=CC(=O)O,COC(=O)[C]=C=CC(=O)O + [H],386.9

substituent,molecule,product,bond dissociation enthalpy (kJ/mol)
trimethylsilyl,C[Si](C)(C)C(CO)CCc1ccccc1,C[Si](C)(C)C([CH]Cc1ccccc1)CO + [H],399.7
methyl,CC(CO)CCc1ccccc1,CC([CH]Cc1ccccc1)CO + [H],410.2
H,OCCCCc1ccccc1,OCC[CH]Cc1ccccc1 + [H],411.2
chloro,OCC(Cl)CCc1ccccc1,OCC(Cl)[CH]Cc1ccccc1 + [H],411.8
hydroxymethyl,OCC(CO)CCc1ccccc1,OCC([CH]Cc1ccccc1)CO + [H],413.8
cyanomethyl,N#CCC(CO)CCc1ccccc1,N#CCC([CH]Cc1ccccc1)CO + [H],414.2
trifluoromethyl,OCC(CCc1ccccc1)C(F)(F)F,OCC([CH]Cc1ccccc1)C(F)(F)F + [H],415.0
hydroxy,OCC(O)CCc1ccccc1,OCC(O)[CH]Cc1ccccc1 + [H],416.5